Calculated isomers of C4H9NO5 (isolated molecules, 298.15 K, machine-learned potential, ±1.9 kJ/mol)

| isomer | ΔH relative to the lowest isomer listed (kJ/mol) |
| --- | --- |
| COC[C@H](O)CO[N+](=O)[O-] | 169 |
| O=[N+]([O-])C[C@H](O)[C@@H](O)CO | 4 |
| COCCC(O)(O)[N+](=O)[O-] | 0 |